Calculated positions (Å), molecules relaxed and distorted. Atoms in the order of the SMILES, hydrogens last

N[C@@H]1C(=O)OC[C@H]1CO

4.661 eV higher:
| atom | x (Å) | y (Å) | z (Å) |
| --- | --- | --- | --- |
| N1 | -1.305 | -1.390 | -0.043 |
| C2 | -0.933 | -0.064 | 0.198 |
| C3 | -1.660 | 1.017 | -0.548 |
| O4 | -2.715 | 1.129 | -0.709 |
| O5 | -0.632 | 2.097 | -0.671 |
| C6 | 0.743 | 1.541 | -0.306 |
| C7 | 0.700 | 0.106 | -0.186 |
| C8 | 1.504 | -0.580 | 0.532 |
| O9 | 1.541 | -2.012 | 0.510 |
| H10 | -2.315 | -1.388 | 0.411 |
| H11 | -1.530 | -1.634 | -1.040 |
| H12 | -0.945 | 0.230 | 1.314 |
| H13 | 1.375 | 2.144 | -1.144 |
| H14 | 1.002 | 2.057 | 0.687 |
| H15 | 0.646 | -0.396 | -1.312 |
| H16 | 2.676 | -0.317 | 0.271 |
| H17 | 1.468 | -0.166 | 1.747 |
| H18 | 0.525 | -2.178 | 0.682 |

Relaxed:
| atom | x (Å) | y (Å) | z (Å) |
| --- | --- | --- | --- |
| N1 | -1.378 | -1.425 | -0.052 |
| C2 | -0.851 | -0.097 | 0.187 |
| C3 | -1.570 | 1.063 | -0.489 |
| O4 | -2.728 | 1.139 | -0.776 |
| O5 | -0.675 | 2.046 | -0.742 |
| C6 | 0.646 | 1.619 | -0.345 |
| C7 | 0.581 | 0.100 | -0.280 |
| C8 | 1.605 | -0.562 | 0.620 |
| O9 | 1.477 | -1.968 | 0.596 |
| H10 | -2.332 | -1.481 | 0.283 |
| H11 | -1.417 | -1.603 | -1.049 |
| H12 | -0.897 | 0.100 | 1.264 |
| H13 | 1.346 | 2.002 | -1.082 |
| H14 | 0.873 | 2.055 | 0.630 |
| H15 | 0.679 | -0.310 | -1.289 |
| H16 | 2.618 | -0.332 | 0.288 |
| H17 | 1.491 | -0.173 | 1.639 |
| H18 | 0.533 | -2.173 | 0.596 |

C[Si](C)(C)/C=C/C=C\N

11.675 eV higher:
| atom | x (Å) | y (Å) | z (Å) |
| --- | --- | --- | --- |
| C1 | -1.587 | 1.603 | -0.222 |
| Si2 | -0.266 | 0.766 | -1.351 |
| C3 | 0.590 | 2.251 | -2.019 |
| C4 | -1.382 | -0.224 | -2.655 |
| C5 | 0.621 | -0.364 | -0.748 |
| C6 | 0.608 | -0.688 | 0.902 |
| C7 | 1.360 | -1.942 | 1.411 |
| C8 | 1.249 | -2.179 | 2.904 |
| N9 | 0.434 | -1.692 | 3.687 |
| H10 | -2.310 | 2.189 | -0.538 |
| H11 | -1.029 | 2.206 | 0.842 |
| H12 | -2.361 | 0.698 | 0.264 |
| H13 | 1.577 | 1.875 | -2.694 |
| H14 | 0.242 | 2.868 | -2.677 |
| H15 | 1.124 | 2.508 | -1.495 |
| H16 | -1.731 | 0.583 | -3.213 |
| H17 | -0.654 | -0.653 | -3.459 |
| H18 | -2.100 | -0.975 | -2.233 |
| H19 | 1.570 | -0.966 | -0.949 |
| H20 | -0.230 | -0.381 | 1.552 |
| H21 | 2.277 | -2.356 | 1.071 |
| H22 | 2.104 | -2.984 | 3.395 |
| H23 | -0.114 | -0.909 | 3.575 |
| H24 | 0.360 | -1.537 | 4.682 |

Relaxed:
| atom | x (Å) | y (Å) | z (Å) |
| --- | --- | --- | --- |
| C1 | -1.600 | 1.505 | -0.112 |
| Si2 | -0.391 | 0.756 | -1.325 |
| C3 | 0.686 | 2.099 | -2.055 |
| C4 | -1.327 | -0.084 | -2.709 |
| C5 | 0.676 | -0.483 | -0.448 |
| C6 | 0.556 | -0.810 | 0.855 |
| C7 | 1.383 | -1.776 | 1.546 |
| C8 | 1.275 | -2.099 | 2.850 |
| N9 | 0.328 | -1.624 | 3.745 |
| H10 | -2.227 | 2.245 | -0.612 |
| H11 | -1.083 | 2.009 | 0.707 |
| H12 | -2.259 | 0.749 | 0.317 |
| H13 | 1.410 | 1.679 | -2.756 |
| H14 | 0.087 | 2.835 | -2.596 |
| H15 | 1.243 | 2.621 | -1.276 |
| H16 | -1.950 | 0.630 | -3.250 |
| H17 | -0.641 | -0.536 | -3.426 |
| H18 | -1.974 | -0.873 | -2.324 |
| H19 | 1.460 | -0.998 | -1.005 |
| H20 | -0.222 | -0.319 | 1.434 |
| H21 | 2.145 | -2.284 | 0.970 |
| H22 | 1.938 | -2.843 | 3.269 |
| H23 | -0.124 | -0.761 | 3.494 |
| H24 | 0.611 | -1.637 | 4.708 |

C/N=C/C=C\N

1.252 eV higher:
| atom | x (Å) | y (Å) | z (Å) |
| --- | --- | --- | --- |
| C1 | 0.896 | 1.935 | 0.833 |
| N2 | 0.260 | 0.806 | 0.313 |
| C3 | 0.755 | -0.372 | 0.284 |
| C4 | 0.235 | -1.497 | -0.306 |
| C5 | -0.986 | -1.621 | -0.741 |
| N6 | -1.780 | -0.446 | -1.025 |
| H7 | 0.377 | 2.303 | 1.703 |
| H8 | 1.076 | 2.714 | 0.204 |
| H9 | 1.970 | 1.676 | 1.186 |
| H10 | 1.801 | -0.373 | 0.836 |
| H11 | 0.819 | -2.461 | -0.114 |
| H12 | -1.424 | -2.531 | -1.238 |
| H13 | -1.389 | 0.489 | -0.609 |
| H14 | -2.688 | -0.586 | -1.459 |

Relaxed:
| atom | x (Å) | y (Å) | z (Å) |
| --- | --- | --- | --- |
| C1 | 0.973 | 1.921 | 0.898 |
| N2 | 0.243 | 0.821 | 0.301 |
| C3 | 0.809 | -0.333 | 0.329 |
| C4 | 0.223 | -1.527 | -0.220 |
| C5 | -0.993 | -1.552 | -0.827 |
| N6 | -1.790 | -0.477 | -0.985 |
| H7 | 0.378 | 2.363 | 1.697 |
| H8 | 1.140 | 2.696 | 0.151 |
| H9 | 1.941 | 1.612 | 1.309 |
| H10 | 1.798 | -0.442 | 0.790 |
| H11 | 0.778 | -2.448 | -0.147 |
| H12 | -1.376 | -2.483 | -1.222 |
| H13 | -1.450 | 0.407 | -0.627 |
| H14 | -2.673 | -0.557 | -1.447 |

CC(C)C/C=N\O

Relaxed:
| atom | x (Å) | y (Å) | z (Å) |
| --- | --- | --- | --- |
| C1 | -1.200 | -0.919 | 0.085 |
| C2 | 0.317 | -0.820 | 0.164 |
| C3 | 0.974 | -1.728 | -0.867 |
| C4 | 0.790 | 0.627 | -0.039 |
| C5 | 0.331 | 1.525 | 1.061 |
| N6 | -0.591 | 2.408 | 1.028 |
| O7 | -1.186 | 2.493 | -0.243 |
| H8 | -1.529 | -1.940 | 0.279 |
| H9 | -1.684 | -0.261 | 0.805 |
| H10 | -1.545 | -0.634 | -0.910 |
| H11 | 0.636 | -1.142 | 1.162 |
| H12 | 2.061 | -1.692 | -0.795 |
| H13 | 0.692 | -1.419 | -1.875 |
| H14 | 0.657 | -2.763 | -0.734 |
| H15 | 1.883 | 0.641 | -0.054 |
| H16 | 0.434 | 0.996 | -0.999 |
| H17 | 0.793 | 1.436 | 2.038 |
| H18 | -1.831 | 3.191 | -0.110 |

0.368 eV higher:
| atom | x (Å) | y (Å) | z (Å) |
| --- | --- | --- | --- |
| C1 | -1.200 | -0.919 | 0.085 |
| C2 | 0.317 | -0.820 | 0.164 |
| C3 | 0.974 | -1.728 | -0.867 |
| C4 | 0.790 | 0.627 | -0.039 |
| C5 | 0.331 | 1.525 | 1.061 |
| N6 | -0.591 | 2.408 | 1.028 |
| O7 | -1.186 | 2.493 | -0.243 |
| H8 | -1.529 | -1.940 | 0.279 |
| H9 | -1.684 | -0.261 | 0.805 |
| H10 | -1.545 | -0.634 | -0.910 |
| H11 | 0.636 | -1.142 | 1.162 |
| H12 | 2.061 | -1.692 | -0.795 |
| H13 | 0.692 | -1.419 | -1.875 |
| H14 | 0.657 | -2.763 | -0.734 |
| H15 | 1.883 | 0.641 | -0.054 |
| H16 | 0.477 | 0.952 | -0.884 |
| H17 | 0.793 | 1.436 | 2.038 |
| H18 | -1.831 | 3.191 | -0.110 |

N#Cc1ccc(CC(=O)SCC=O)cc1

Relaxed:
| atom | x (Å) | y (Å) | z (Å) |
| --- | --- | --- | --- |
| N1 | -2.021 | 4.413 | -2.678 |
| C2 | -1.411 | 3.498 | -2.314 |
| C3 | -0.654 | 2.365 | -1.866 |
| C4 | -0.251 | 2.279 | -0.533 |
| C5 | 0.479 | 1.181 | -0.103 |
| C6 | 0.809 | 0.159 | -0.993 |
| C7 | 1.607 | -1.036 | -0.526 |
| C8 | 1.102 | -1.537 | 0.810 |
| O9 | 1.670 | -1.343 | 1.856 |
| S10 | -0.447 | -2.398 | 0.706 |
| C11 | -0.732 | -2.564 | 2.466 |
| C12 | -0.990 | -1.253 | 3.177 |
| O13 | -1.101 | -0.184 | 2.640 |
| C14 | 0.396 | 0.251 | -2.321 |
| C15 | -0.329 | 1.348 | -2.763 |
| H16 | -0.516 | 3.064 | 0.159 |
| H17 | 0.772 | 1.110 | 0.935 |
| H18 | 1.538 | -1.835 | -1.264 |
| H19 | 2.655 | -0.774 | -0.389 |
| H20 | 0.117 | -3.055 | 2.940 |
| H21 | -1.605 | -3.207 | 2.594 |
| H22 | -1.080 | -1.354 | 4.273 |
| H23 | 0.640 | -0.543 | -3.014 |
| H24 | -0.648 | 1.419 | -3.793 |

0.700 eV higher:
| atom | x (Å) | y (Å) | z (Å) |
| --- | --- | --- | --- |
| N1 | -2.021 | 4.413 | -2.678 |
| C2 | -1.411 | 3.498 | -2.314 |
| C3 | -0.654 | 2.365 | -1.866 |
| C4 | -0.251 | 2.279 | -0.533 |
| C5 | 0.514 | 1.172 | 0.022 |
| C6 | 0.809 | 0.159 | -0.993 |
| C7 | 1.607 | -1.036 | -0.526 |
| C8 | 1.102 | -1.537 | 0.810 |
| O9 | 1.670 | -1.343 | 1.856 |
| S10 | -0.447 | -2.398 | 0.706 |
| C11 | -0.732 | -2.564 | 2.466 |
| C12 | -0.990 | -1.253 | 3.177 |
| O13 | -1.101 | -0.184 | 2.640 |
| C14 | 0.396 | 0.251 | -2.321 |
| C15 | -0.329 | 1.348 | -2.763 |
| H16 | -0.516 | 3.064 | 0.159 |
| H17 | 0.772 | 1.110 | 0.935 |
| H18 | 1.538 | -1.835 | -1.264 |
| H19 | 2.655 | -0.774 | -0.389 |
| H20 | 0.117 | -3.055 | 2.940 |
| H21 | -1.605 | -3.207 | 2.594 |
| H22 | -1.080 | -1.354 | 4.273 |
| H23 | 0.640 | -0.543 | -3.014 |
| H24 | -0.648 | 1.419 | -3.793 |

C=COCC(F)(F)F

0.785 eV higher:
| atom | x (Å) | y (Å) | z (Å) |
| --- | --- | --- | --- |
| C1 | -1.221 | 0.883 | 1.536 |
| C2 | -1.272 | 1.056 | 0.224 |
| O3 | -0.544 | 0.426 | -0.643 |
| C4 | 0.388 | -0.343 | -0.145 |
| C5 | 1.262 | -0.995 | -1.229 |
| F6 | 2.257 | -1.793 | -0.741 |
| F7 | 0.583 | -1.667 | -2.060 |
| F8 | 1.946 | -0.067 | -1.983 |
| H9 | -0.499 | 0.291 | 2.116 |
| H10 | -2.027 | 1.466 | 2.103 |
| H11 | -2.048 | 1.620 | -0.230 |
| H12 | 0.027 | -1.260 | 0.453 |
| H13 | 1.116 | 0.226 | 0.576 |

Relaxed:
| atom | x (Å) | y (Å) | z (Å) |
| --- | --- | --- | --- |
| C1 | -1.290 | 0.953 | 1.549 |
| C2 | -1.308 | 1.054 | 0.221 |
| O3 | -0.487 | 0.431 | -0.663 |
| C4 | 0.488 | -0.399 | -0.095 |
| C5 | 1.302 | -0.980 | -1.224 |
| F6 | 2.239 | -1.791 | -0.717 |
| F7 | 0.555 | -1.695 | -2.062 |
| F8 | 1.920 | -0.037 | -1.932 |
| H9 | -0.590 | 0.337 | 2.091 |
| H10 | -2.013 | 1.515 | 2.115 |
| H11 | -2.017 | 1.674 | -0.306 |
| H12 | 0.041 | -1.224 | 0.464 |
| H13 | 1.161 | 0.160 | 0.558 |